**Calculated reaction enthalpies from bond strengths (gas phase, 298.15 K, bond dissociation enthalpies in kJ/mol, machine-learned potential, ±2 kJ/mol)**

C#CCOC(=O)CN + S (hydrogen sulfide) → NS + C#CCOC(C)=O; broken N-C in C#CCOC(=O)CN 344.8, S-H in S (hydrogen sulfide) 380.5; formed N-S in NS 278.6, C-H in C#CCOC(C)=O 412.4; ΔH 725.3 - 691.0 = 34.3 kJ/mol

C#CCOC(=O)CO + N (ammonia) → C#CCN (aminomethylacetylene) + O=C(O)CO; broken C-O in C#CCOC(=O)CO 323.8, N-H in N (ammonia) 448.6; formed C-N in C#CCN (aminomethylacetylene) 308.8, O-H in O=C(O)CO 471.0; ΔH 772.4 - 779.8 = -7.4 kJ/mol

C=C(C)CC(=O)OCC + N (ammonia) → C=C(C)N + CCOC(C)=O (ethyl acetate); broken C-C in C=C(C)CC(=O)OCC 393.4, N-H in N (ammonia) 448.6; formed C-N in C=C(C)N 422.8, C-H in CCOC(C)=O (ethyl acetate) 412.0; ΔH 842.0 - 834.8 = 7.2 kJ/mol